Calculated tautomers (gas phase, 298.15 K, ±1.5 to 4 kJ/mol)

tautomer A	tautomer B	ΔH (A to B) (kJ/mol)	ΔG (A to B) (kJ/mol)	B at equilibrium (%)
[O-][N+](O)=Cn1cccn1	O=[N+]([O-])Cn1cccn1	-46	-47	>99
O=[N+]([O-])C1N=NC=C1C(O)c1ccccc1	O=[N+]([O-])c1[nH]ncc1C(O)c1ccccc1	-120	-116	>99
[O-][N+](O)=C1N=NC=C1C(O)c1ccccc1	O=[N+]([O-])c1[nH]ncc1C(O)c1ccccc1	-105	-106	>99
O=[N+]([O-])c1n[nH]cc1C(O)c1ccccc1	O=[N+]([O-])c1[nH]ncc1C(O)c1ccccc1	4	4	15
O=[N+]([O-])c1cc(CC=C2C=CC=CN2)cc(CCO)c1	O=[N+]([O-])c1cc(CCO)cc(CCc2ccccn2)c1	-98	-92	>99
O=[N+]([O-])c1cc(COc2ncn[nH]2)cnn1	O=[N+]([O-])c1cc(COc2nc[nH]n2)cnn1	1	1	36
O=[N+]([O-])c1cc(COc2nnc[nH]2)cnn1	O=[N+]([O-])c1cc(COc2nc[nH]n2)cnn1	-25	-24	>99
O=C1C=C([N+](=O)[O-])SC1	O=[N+]([O-])c1cc(O)cs1	-13	-11	99
O=[N+]([O-])c1ccc(S(=O)(=O)c2cnn[nH]2)cc1	O=[N+]([O-])c1ccc(S(=O)(=O)c2cn[nH]n2)cc1	-17	-17	>99
O=[N+]([O-])c1ccc(S(=O)(=O)c2c[nH]nn2)cc1	O=[N+]([O-])c1ccc(S(=O)(=O)c2cn[nH]n2)cc1	-9	-9	97
O=[N+]([O-])C1=C(C(F)(F)F)CC(=S)C=C1	O=[N+]([O-])c1ccc(S)cc1C(F)(F)F	-112	-111	>99
O=[N+]([O-])c1c[nH]nn1	O=[N+]([O-])c1cn[nH]n1	-12	-12	>99
O=[N+]([O-])C1C=NN=N1	O=[N+]([O-])c1cn[nH]n1	-128	-126	>99
[O-][N+](O)=C1C=NN=N1	O=[N+]([O-])c1cn[nH]n1	-110	-111	>99
O=[N+]([O-])c1cnn[nH]1	O=[N+]([O-])c1cn[nH]n1	-17	-17	>99
O=[N+]([O-])c1c[nH]c(C=Cc2ccncn2)n1	O=[N+]([O-])c1cnc(C=Cc2ccncn2)[nH]1	0	0	52
O=[N+]([O-])C1=NC(=CCc2ccncn2)N=C1	O=[N+]([O-])c1cnc(C=Cc2ccncn2)[nH]1	-96	-93	>99
[O-][N+](O)=C1C=NC(C=Cc2ccncn2)=N1	O=[N+]([O-])c1cnc(C=Cc2ccncn2)[nH]1	-77	-75	>99
O=[N+]([O-])c1cn[nH]n1	O=[N+]([O-])c1cnn[nH]1	17	17	<1
[O-][N+](O)=C1C=NN=N1	O=[N+]([O-])c1cnn[nH]1	-93	-94	>99
O=[N+]([O-])C1C=NN=N1	O=[N+]([O-])c1cnn[nH]1	-111	-108	>99
O=[N+]([O-])c1c[nH]nn1	O=[N+]([O-])c1cnn[nH]1	4	5	12
O=[N+]([O-])c1nc[nH]n1	O=[N+]([O-])c1ncn[nH]1	-2	-2	67
[O-][N+](O)=C1N=CN=N1	O=[N+]([O-])c1ncn[nH]1	-104	-106	>99
O=[N+]([O-])C1N=CN=N1	O=[N+]([O-])c1ncn[nH]1	-122	-120	>99
O=[N+]([O-])c1nnc[nH]1	O=[N+]([O-])c1ncn[nH]1	-23	-23	>99
O=[N+]([O-])c1nnn[nH]1	O=[N+]([O-])c1nn[nH]n1	-7	-7	95
[O-][N+](O)=C1N=NN=N1	O=[N+]([O-])c1nn[nH]n1	-105	-106	>99